Conformers of CS(=O)(=O)[C@H](Oc1ccccc1)c1ccccc1 (calculated, isolated molecules, atoms numbered as in the SMILES, hydrogens last, ±0.1 kcal/mol)

| conformer | shape | relative energy (kcal/mol) |
| --- | --- | --- |
| 1 | C1-S2-C5-O6 -55°; S2-C5-O6-C7 161°; C5-O6-C7-C8 8°; S2-C5-C13-C14 -88° | 0.00 |
| 2 | C1-S2-C5-O6 61°; S2-C5-O6-C7 108°; C5-O6-C7-C8 -39°; S2-C5-C13-C14 105° | 0.05 |
| 3 | C1-S2-C5-O6 61°; S2-C5-O6-C7 100°; C5-O6-C7-C8 156°; S2-C5-C13-C14 -74° | 0.14 |